Computed geometry (isolated molecules, Å, at the energy minimum)

COC(=O)CC(=O)O[C@H](C)CF, C7H11FO4:

Rotational constants (GHz): 1.690, 0.428, 0.424

23
C7H11FO4
C -1.155 3.026 0.057
H 0.110 -1.913 -2.125
H 0.806 1.889 1.578
H 1.532 3.257 0.712
H 0.356 2.553 -1.377
C -0.290 -1.348 -1.287
H 1.962 1.601 0.275
H -1.377 -1.347 -1.349
H -0.625 -4.895 1.222
O -0.453 -3.227 0.104
O 0.881 -1.564 0.812
O 1.198 0.404 -1.986
C 0.125 -2.024 -0.002
C 1.151 2.242 0.607
H -0.368 -3.404 2.172
F -2.108 3.103 -0.943
C 0.250 0.056 -1.334
C 0.021 2.209 -0.400
H -1.620 2.571 0.931
H 0.988 -4.131 1.295
O -0.468 0.860 -0.539
H -0.832 4.039 0.295
C -0.084 -3.958 1.281

CCc1cscc1C(=O)OC, C8H10O2S:

Rotational constants (GHz): 1.279, 0.784, 0.508

21
C8H10O2S
H 2.680 0.904 -2.214
H -1.723 0.537 -3.061
H -0.412 -1.165 -1.822
C -1.483 -1.064 3.040
C -1.040 0.841 -2.269
H -1.258 -1.033 4.099
S 3.114 1.106 0.178
H -2.359 -0.462 2.814
C 2.245 0.716 -1.246
C 0.049 -0.211 -2.068
H 0.609 -0.341 -2.995
C 0.796 0.076 0.429
H -1.660 -2.085 2.713
H -0.602 1.800 -2.543
O -1.393 -0.870 0.444
C 1.018 0.175 -0.987
C 1.853 0.545 1.168
H -1.618 0.971 -1.357
H 1.932 0.572 2.241
C -0.420 -0.485 1.047
O -0.328 -0.527 2.388

CNc1cc(NC(=O)[C@H]2CSC[C@H]3CC[C@H]3C2)n(C)n1, C14H22N4OS:

Rotational constants (GHz): 0.768, 0.139, 0.130

42
C14H22N4OS
C -1.848 -0.483 -3.666
H -2.761 0.123 -0.284
H 3.525 0.498 0.849
C 2.860 0.340 1.678
C 1.486 0.224 1.638
C -2.688 -0.069 -2.415
C -1.045 1.224 -0.963
S 0.765 -0.195 -2.680
C -3.582 -1.308 -2.651
H -1.630 2.146 -0.956
H 5.072 0.774 3.136
C -2.003 0.036 -1.067
H -0.922 -0.526 2.580
C -0.584 -1.244 -3.329
H 4.006 1.236 5.419
N 0.623 0.260 0.537
C -0.304 -0.104 3.369
H -3.657 -0.948 -4.818
H -4.656 -1.176 -2.547
H 5.529 0.312 5.375
N 4.430 0.170 3.623
H 0.716 2.018 -1.953
O -0.625 2.017 1.261
H -2.736 -2.412 -4.434
C 4.486 0.319 5.067
H -0.795 -2.033 -2.607
C -0.335 1.230 0.381
C -3.010 -1.420 -4.080
N 2.077 0.013 3.785
N 1.052 0.003 2.893
H 0.900 -0.254 -0.290
C -0.093 1.317 -2.163
C 3.168 0.192 3.047
H -0.697 0.873 3.641
H -1.457 -0.889 -0.866
H 3.979 -0.521 5.532
H -0.181 -1.712 -4.226
H -0.635 1.712 -3.020
H -1.622 0.316 -4.371
H -3.269 -2.141 -2.022
H -3.238 0.849 -2.632
H -0.301 -0.766 4.229

CNc1cc(NC(=O)[C@H]2CSC[C@@H]3CC[C@H]3C2)n(C)n1, C14H22N4OS:

Rotational constants (GHz): 0.664, 0.150, 0.139

42
C14H22N4OS
C -1.103 -0.926 1.741
C 1.103 0.072 1.104
H 0.054 2.406 1.839
H -2.607 -0.029 3.009
H 0.227 0.223 2.978
H 0.265 2.089 -2.768
O 2.154 -0.321 1.571
H 3.775 -0.458 -0.261
N 1.613 0.500 -2.485
C 3.236 -0.160 -1.138
H 0.444 0.930 -4.101
H -1.068 -1.250 0.697
C -3.414 0.034 1.001
C 3.667 -0.052 -2.480
N 0.927 0.347 -0.226
C -3.371 1.530 0.843
C -0.145 0.267 1.953
C -0.754 1.674 1.812
H -3.634 2.040 1.772
C 5.761 -1.235 -2.252
H -5.093 -0.141 2.393
N 4.946 -0.271 -2.968
H 5.286 -2.216 -2.154
H -5.390 -1.075 0.909
H -4.047 1.880 0.062
H -1.394 1.882 2.669
H -3.150 -0.431 0.046
H 0.018 0.687 -0.509
C -4.625 -0.717 1.594
H 6.707 -1.350 -2.774
H -3.815 -2.178 3.140
H -3.400 -2.525 1.447
C -2.543 -0.622 2.091
H -0.728 -1.762 2.334
C 0.389 1.035 -3.023
H -0.470 0.475 -2.655
S -1.725 2.097 0.335
H 5.978 -0.860 -1.254
C -3.611 -1.735 2.169
H 4.929 -0.414 -3.965
C 1.910 0.220 -1.200
N 2.698 0.342 -3.297